Bond lengths and angles (computed, isolated molecules, atoms numbered as in the SMILES, hydrogens last):

**CC(C)(C/C=N/O)N(O)[C@]1([N+](=O)[O-])O[C@@H]1CN**

bond	length (Å)
C1-C2	1.528
C2-C3	1.524
C2-C4	1.539
C4-C5	1.491
C5=N6	1.273
N6-O7	1.405
C2-N8	1.482
N8-O9	1.419
N8-C10	1.403
C10-N11	1.527
N11=O12	1.209
N11-O13	1.231
C10-O14	1.377
O14-C15	1.446
C15-C16	1.500
C16-N17	1.457
C15-C10	1.462

angle	value (degrees)
C1-C2-C3	110.0
C1-C2-C4	108.4
C1-C2-N8	114.6
C3-C2-C4	110.1
C3-C2-N8	107.6
C4-C2-N8	105.9
C2-C4-C5	113.5
C4-C5-N6	119.2
C5-N6-O7	110.5
C2-N8-O9	112.7
C2-N8-C10	121.0
O9-N8-C10	110.3
N8-C10-N11	116.1
N8-C10-O14	119.2

**CC(C)(C/C=N\O)N(O)[C@]1([N+](=O)[O-])O[C@H]1CN**

bond	length (Å)
C1-C2	1.524
C2-C3	1.527
C2-C4	1.542
C4-C5	1.495
C5=N6	1.275
N6-O7	1.415
C2-N8	1.480
N8-O9	1.421
N8-C10	1.410
C10-N11	1.518
N11=O12	1.221
N11-O13	1.215
C10-O14	1.394
O14-C15	1.453
C15-C16	1.502
C16-N17	1.457
C15-C10	1.454

angle	value (degrees)
C1-C2-C3	110.6
C1-C2-C4	110.4
C1-C2-N8	108.3
C3-C2-C4	108.5
C3-C2-N8	112.9
C4-C2-N8	106.1
C2-C4-C5	113.7
C4-C5-N6	128.2
C5-N6-O7	112.2
C2-N8-O9	110.1
C2-N8-C10	118.0
O9-N8-C10	109.4
N8-C10-N11	110.0
N8-C10-O14	124.2

**CC(C)(C/C=N\O)N(O)[C@]1([N+](=O)[O-])O[C@@H]1CN**

bond	length (Å)
C1-C2	1.523
C2-C3	1.528
C2-C4	1.541
C4-C5	1.494
C5=N6	1.276
N6-O7	1.407
C2-N8	1.479
N8-O9	1.429
N8-C10	1.410
C10-N11	1.516
N11=O12	1.220
N11-O13	1.220
C10-O14	1.385
O14-C15	1.453
C15-C16	1.504
C16-N17	1.471
C15-C10	1.455

angle	value (degrees)
C1-C2-C3	111.1
C1-C2-C4	110.3
C1-C2-N8	108.0
C3-C2-C4	108.2
C3-C2-N8	113.5
C4-C2-N8	105.6
C2-C4-C5	113.1
C4-C5-N6	127.9
C5-N6-O7	111.8
C2-N8-O9	109.1
C2-N8-C10	121.4
O9-N8-C10	107.9
N8-C10-N11	118.0
N8-C10-O14	118.5